## Deprotonation enthalpy by substituent, calculated (gas phase, 298.15 K, from a machine-learned potential, ±2 kJ/mol)

| substituent | molecule | product | deprotonation enthalpy (kJ/mol) |
| --- | --- | --- | --- |
| dimethylamino | CN(C)c1c[nH]c(C(=O)O)n1 | CN(C)c1c[n-]c(C(=O)O)n1 | 1404 |
| vinyl | C=Cc1c[nH]c(C(=O)O)n1 | C=Cc1c[n-]c(C(=O)O)n1 | 1385 |
| methoxy | COc1c[nH]c(C(=O)O)n1 | COc1c[n-]c(C(=O)O)n1 | 1396 |
| methylthio | CSc1c[nH]c(C(=O)O)n1 | CSc1c[n-]c(C(=O)O)n1 | 1376 |
| formyl | O=Cc1c[nH]c(C(=O)O)n1 | O=Cc1c[n-]c(C(=O)O)n1 | 1348 |
| ethyl | CCc1c[nH]c(C(=O)O)n1 | CCc1c[n-]c(C(=O)O)n1 | 1403 |
| acetoxy | CC(=O)Oc1c[nH]c(C(=O)O)n1 | CC(=O)Oc1c[n-]c(C(=O)O)n1 | 1373 |
| fluoro | O=C(O)c1nc(F)c[nH]1 | O=C(O)c1nc(F)c[n-]1 | 1374 |